**Conformers of CC(=O)N[C@@]1(/C(Cl)=C(/N)[C@@H]2C[C@H](F)C[C@@H](Cl)C2)CC[C@@H](C)C1 (computed, gas phase, atoms numbered as in the SMILES, hydrogens last, ±0.4 kJ/mol)**

conformer  shape                                                                                                                                                          relative energy (kJ/mol)
1          C1-C2-N4-C5 175°; C2-N4-C5-C6 176°; N4-C5-C6-Cl7 122°; C6-C8-N9-H27 18°; C6-C8-C10-C11 -118°; C8 on C10 equatorial; F13 on C12 equatorial; Cl16 on C15 axial   0.0
2          C1-C2-N4-C5 175°; C2-N4-C5-C6 176°; N4-C5-C6-Cl7 123°; C6-C8-N9-H27 -17°; C6-C8-C10-C11 -118°; C8 on C10 equatorial; F13 on C12 equatorial; Cl16 on C15 axial  2.0
3          C1-C2-N4-C5 173°; C2-N4-C5-C6 -64°; N4-C5-C6-Cl7 -71°; C6-C8-N9-H27 157°; C6-C8-C10-C11 -117°                                                                  6.7
4          C1-C2-N4-C5 172°; C2-N4-C5-C6 -66°; N4-C5-C6-Cl7 -13°; C6-C8-N9-H27 -15°; C6-C8-C10-C11 -118°; C8 on C10 equatorial; F13 on C12 equatorial; Cl16 on C15 axial  16.3